# Bonds broken and formed, computed (gas phase, 298.15 K, bond dissociation enthalpies in kJ/mol, ±2 kJ/mol)

C=CC(C)CCSC + C (methane) → CC (ethane) + C=CCCCSC: ΔH 18.4 kJ/mol
  broken: C-C in C=CC(C)CCSC 315.4, C-H in C (methane) 438.0
  formed: C-C in CC (ethane) 376.5, C-H in C=CCCCSC 358.5